A distorted molecule, calculated positions (pm), relaxed positions (pm), forces (nN, ±0.014) and work on the way back, half of force times distance (zJ). Atoms in the order of the SMILES, hydrogens last

C[C@@H](N)O[N+](=O)[O-]

Positions:
C1 45.2 158.1 45.3
C2 -27.5 31.6 -4.4
N3 -13.6 18.4 -145.3
O4 40.9 -74.9 76.2
N5 -23.0 -194.6 66.2
O6 32.8 -286.7 125.9
O7 -126.6 -203.8 2.3
H8 35.9 166.8 151.7
H9 -2.3 246.9 -1.5
H10 148.9 153.2 13.3
H11 -135.9 30.5 23.3
H12 84.5 15.1 -174.1
H13 -61.2 -66.2 -173.5

Relaxed positions:
C1 44.0 157.8 43.3
C2 -26.1 33.3 -4.9
N3 -14.6 16.8 -144.6
O4 40.2 -73.2 74.5
N5 -23.3 -196.4 67.4
O6 34.0 -283.3 127.0
O7 -126.4 -203.7 4.2
H8 36.4 167.0 151.2
H9 -1.7 244.3 -3.9
H10 149.4 154.5 16.0
H11 -130.9 31.4 23.4
H12 81.5 16.6 -175.6
H13 -62.5 -65.3 -178.0

Forces:
C1 -1.590 -0.141 -1.752
C2 -0.025 1.993 0.483
N3 0.251 -0.727 0.786
O4 -0.781 0.708 -0.765
N5 0.206 -3.915 1.201
O6 -0.897 2.352 -1.196
O7 0.819 0.712 0.292
H8 0.295 0.024 0.861
H9 0.499 -1.017 0.390
H10 0.150 0.093 0.299
H11 1.746 -0.147 -0.333
H12 -0.807 0.003 0.275
H13 0.139 0.062 -0.542

Work:
C1 3
C2 2
N3 1
O4 2
N5 4
O6 3
O7 0
H8 0
H9 1
H10 1
H11 4
H12 1
H13 1

Sum of the work: 22 zJ. Energy above the relaxed shape: 22 zJ